**Conformers (calculated, isolated molecules, atoms numbered as in the SMILES, hydrogens last, machine-learned potential, ±0.1 kcal/mol)**

CC(C)(C)/C=C/[C@H](C=O)CF:

| conformer | shape | ΔE (kcal/mol) |
| --- | --- | --- |
| 1 | C1-C2-C5-C6 -123°; C5-C6-C7-C8 -112°; C6-C7-C8-O9 -117°; C6-C7-C10-F11 -64° | 0.00 |
| 2 | C1-C2-C5-C6 -123°; C5-C6-C7-C8 24°; C6-C7-C8-O9 -123°; C6-C7-C10-F11 -59° | 0.52 |
| 3 | C1-C2-C5-C6 3°; C5-C6-C7-C8 -130°; C6-C7-C8-O9 -14°; C6-C7-C10-F11 179° | 0.91 |
| 4 | C1-C2-C5-C6 -120°; C5-C6-C7-C8 -27°; C6-C7-C8-O9 124°; C6-C7-C10-F11 60° | 1.94 |

C[Si](C)(C)c1cnccc1OC(=O)[C@H]1CC[C@@H]1[N+](=O)[O-]:

| conformer | shape | ΔE (kcal/mol) |
| --- | --- | --- |
| 1 | C1-Si2-C5-C6 2°; C9-C10-O11-C12 62°; C10-O11-C12-O13 4°; O11-C12-C14-C15 106°; C16-C17-N18-O19 -138° | 0.00 |
| 2 | C1-Si2-C5-C6 -118°; C9-C10-O11-C12 -60°; C10-O11-C12-O13 -2°; O11-C12-C14-C15 109°; C16-C17-N18-O19 35° | 0.12 |
| 3 | C1-Si2-C5-C6 9°; C9-C10-O11-C12 -51°; C10-O11-C12-O13 3°; O11-C12-C14-C15 -150°; C16-C17-N18-O19 -71° | 0.22 |
| 4 | C1-Si2-C5-C6 -120°; C9-C10-O11-C12 -53°; C10-O11-C12-O13 -1°; O11-C12-C14-C15 94°; C16-C17-N18-O19 -67° | 0.75 |
| 5 | C1-Si2-C5-C6 5°; C9-C10-O11-C12 -67°; C10-O11-C12-O13 0°; O11-C12-C14-C15 -84°; C16-C17-N18-O19 117° | 1.00 |